Reaction enthalpies from bond strengths (calculated, gas phase, 298.15 K, bond dissociation enthalpies in kJ/mol, ±2 kJ/mol):

O=[N+]([O-])C1CCCC1CO + methane (C) → methanol (CO) + CC1CCCC1[N+](=O)[O-]
Broken: O-C in O=[N+]([O-])C1CCCC1CO 402.3, C-H in methane (C) 438.0
Formed: O-C in methanol (CO) 384.1, C-H in CC1CCCC1[N+](=O)[O-] 427.5
ΔH = 840.3 - 811.6 = 28.7 kJ/mol

CC(C)(N)CC(=O)O + chloromethane (CCl) → propionic acid (CCC(=O)O) + CC(C)(N)Cl
Broken: C-C in CC(C)(N)CC(=O)O 335.8, C-Cl in chloromethane (CCl) 349.7
Formed: C-C in propionic acid (CCC(=O)O) 362.8, C-Cl in CC(C)(N)Cl 349.1
ΔH = 685.5 - 711.9 = -26.4 kJ/mol